## Bond lengths and angles (calculated, isolated molecules, atoms numbered as in the SMILES, hydrogens last)

### CC(=O)NCC[C@H](C=O)Cc1ccccc1

| bond | length (Å) |
| --- | --- |
| C1-C2 | 1.509 |
| C2=O3 | 1.222 |
| C2-N4 | 1.355 |
| N4-C5 | 1.453 |
| C5-C6 | 1.524 |
| C6-C7 | 1.520 |
| C7-C8 | 1.511 |
| C8=O9 | 1.208 |
| C7-C10 | 1.542 |
| C10-C11 | 1.504 |
| C11:C12 | 1.393 |
| C12:C13 | 1.392 |
| C13:C14 | 1.389 |
| C14:C15 | 1.392 |
| C15:C16 | 1.389 |
| C16:C11 | 1.396 |

| angle | value (degrees) |
| --- | --- |
| C1-C2-O3 | 121.8 |
| C1-C2-N4 | 115.9 |
| O3-C2-N4 | 122.4 |
| C2-N4-C5 | 122.3 |
| N4-C5-C6 | 113.3 |
| C5-C6-C7 | 113.1 |
| C6-C7-C8 | 111.9 |
| C6-C7-C10 | 112.3 |
| C8-C7-C10 | 107.3 |
| C7-C8-O9 | 123.8 |
| C7-C10-C11 | 112.2 |
| C10-C11-C12 | 121.2 |
| C10-C11-C16 | 120.2 |
| C12-C11-C16 | 118.6 |

### CC(=O)C/N=C\C=C/C=O

| bond | length (Å) |
| --- | --- |
| C1-C2 | 1.504 |
| C2=O3 | 1.207 |
| C2-C4 | 1.528 |
| C4-N5 | 1.443 |
| N5=C6 | 1.278 |
| C6-C7 | 1.463 |
| C7=C8 | 1.347 |
| C8-C9 | 1.470 |
| C9=O10 | 1.213 |

| angle | value (degrees) |
| --- | --- |
| C1-C2-O3 | 122.9 |
| C1-C2-C4 | 115.3 |
| O3-C2-C4 | 121.8 |
| C2-C4-N5 | 113.3 |
| C4-N5-C6 | 119.6 |
| N5-C6-C7 | 127.5 |
| C6-C7-C8 | 125.2 |
| C7-C8-C9 | 125.8 |
| C8-C9-O10 | 121.9 |

### CC(=O)C/N=C\C=C\C=O

| bond | length (Å) |
| --- | --- |
| C1-C2 | 1.501 |
| C2=O3 | 1.211 |
| C2-C4 | 1.525 |
| C4-N5 | 1.463 |
| N5=C6 | 1.279 |
| C6-C7 | 1.463 |
| C7=C8 | 1.343 |
| C8-C9 | 1.470 |
| C9=O10 | 1.211 |

| angle | value (degrees) |
| --- | --- |
| C1-C2-O3 | 123.1 |
| C1-C2-C4 | 116.4 |
| O3-C2-C4 | 120.5 |
| C2-C4-N5 | 108.8 |
| C4-N5-C6 | 118.2 |
| N5-C6-C7 | 128.3 |
| C6-C7-C8 | 121.2 |
| C7-C8-C9 | 120.7 |
| C8-C9-O10 | 123.5 |

### C[S@](=O)[C@H]1C=C(F)C1

| bond | length (Å) |
| --- | --- |
| C1-S2 | 1.795 |
| S2=O3 | 1.481 |
| S2-C4 | 1.816 |
| C4-C5 | 1.514 |
| C5=C6 | 1.333 |
| C6-F7 | 1.320 |
| C6-C8 | 1.495 |
| C8-C4 | 1.565 |

| angle | value (degrees) |
| --- | --- |
| C1-S2-O3 | 106.7 |
| C1-S2-C4 | 96.2 |
| O3-S2-C4 | 107.1 |
| S2-C4-C5 | 116.9 |
| S2-C4-C8 | 110.5 |
| C5-C4-C8 | 88.1 |
| C4-C5-C6 | 90.7 |
| C5-C6-F7 | 133.2 |
| C5-C6-C8 | 98.3 |
| F7-C6-C8 | 128.5 |
| C6-C8-C4 | 83.0 |

### C[S@](=O)[C@@H]1C=C(F)C1

| bond | length (Å) |
| --- | --- |
| C1-S2 | 1.796 |
| S2=O3 | 1.482 |
| S2-C4 | 1.803 |
| C4-C5 | 1.516 |
| C5=C6 | 1.334 |
| C6-F7 | 1.321 |
| C6-C8 | 1.495 |
| C8-C4 | 1.564 |

| angle | value (degrees) |
| --- | --- |
| C1-S2-O3 | 106.5 |
| C1-S2-C4 | 95.9 |
| O3-S2-C4 | 106.6 |
| S2-C4-C5 | 115.5 |
| S2-C4-C8 | 111.0 |
| C5-C4-C8 | 87.9 |
| C4-C5-C6 | 90.7 |
| C5-C6-F7 | 133.1 |
| C5-C6-C8 | 98.1 |
| F7-C6-C8 | 128.8 |
| C6-C8-C4 | 83.2 |

### CN(C)c1ccnc(-c2ccccc2)n1

| bond | length (Å) |
| --- | --- |
| C1-N2 | 1.447 |
| N2-C3 | 1.451 |
| N2-C4 | 1.360 |
| C4:C5 | 1.410 |
| C5:C6 | 1.376 |
| C6:N7 | 1.338 |
| N7:C8 | 1.335 |
| C8-C9 | 1.484 |
| C9:C10 | 1.396 |
| C10:C11 | 1.389 |
| C11:C12 | 1.391 |
| C12:C13 | 1.391 |
| C13:C14 | 1.389 |
| C8:N15 | 1.336 |
| N15:C4 | 1.338 |
| C14:C9 | 1.396 |

| angle | value (degrees) |
| --- | --- |
| C1-N2-C3 | 118.2 |
| C1-N2-C4 | 119.3 |
| C3-N2-C4 | 119.2 |
| N2-C4-C5 | 122.3 |
| N2-C4-N15 | 117.4 |
| C5-C4-N15 | 120.4 |
| C4-C5-C6 | 116.4 |
| C5-C6-N7 | 123.9 |
| C6-N7-C8 | 115.2 |
| N7-C8-C9 | 117.1 |
| N7-C8-N15 | 126.3 |
| C9-C8-N15 | 116.6 |
| C8-C9-C10 | 120.5 |
| C8-C9-C14 | 120.2 |